# Geometry, calculated (gas phase, Å, at the energy minimum)

## C=Cc1cccc(OC(=O)[C@]2(CO)C[C@H](NCO)[C@H]2S(N)(=O)=O)c1, C15H20N2O6S

Rotational constants (GHz): 0.386, 0.130, 0.118

44
C=Cc1cccc(OC(=O)[C@]2(CO)C[C@H](NCO)[C@H]2S(N)(=O)=O)c1 C15H20N2O6S
C 3.3716 3.9523 -2.5971
C 2.5390 4.5598 -1.7473
C 1.5194 3.9094 -0.9143
C 0.6220 4.7005 -0.1951
C -0.3676 4.1274 0.5970
C -0.4782 2.7477 0.6911
C 0.4254 1.9705 -0.0177
O 0.3167 0.5739 0.0022
C 0.6146 -0.0600 1.1606
O 0.9725 0.5136 2.1574
C 0.4345 -1.5544 1.0309
C 0.9373 -2.2289 2.2989
O 0.2344 -1.8218 3.4640
C 1.0455 -2.1347 -0.2775
C -0.3523 -2.4193 -0.8601
N -0.6452 -1.7378 -2.0870
C -1.9547 -1.9953 -2.6324
O -3.0387 -1.5051 -1.8654
C -0.9942 -1.8841 0.4734
S -1.9947 -3.1181 1.2594
N -2.4768 -2.5618 2.7027
O -1.1740 -4.2624 1.4874
O -3.1726 -3.2237 0.4462
C 1.4119 2.5180 -0.8101
H 3.3609 2.8829 -2.7546
H 4.0885 4.5238 -3.1666
H 2.5918 5.6377 -1.6493
H 0.6986 5.7773 -0.2630
H -1.0545 4.7580 1.1421
H -1.2372 2.2815 1.3016
H 2.0023 -2.0038 2.3990
H 0.8131 -3.3036 2.2155
H 0.4561 -0.8930 3.5926
H 1.6276 -1.4305 -0.8658
H 1.6350 -3.0308 -0.0937
H -0.5482 -3.4822 -0.9996
H -0.4955 -0.7411 -1.9860
H -2.0167 -1.4988 -3.5971
H -2.0474 -3.0733 -2.7786
H -3.2468 -2.1476 -1.1759
H -1.6313 -1.0158 0.3196
H -1.6889 -2.3115 3.2973
H -3.1925 -1.8538 2.6293
H 2.0892 1.8591 -1.3345

## C=Cc1cccc(OC(=O)[C@]2(CO)C[C@H](NCO)[C@@H]2S(N)(=O)=O)c1, C15H20N2O6S

Rotational constants (GHz): 0.518, 0.111, 0.106

44
C=Cc1cccc(OC(=O)[C@]2(CO)C[C@H](NCO)[C@@H]2S(N)(=O)=O)c1 C15H20N2O6S
C -0.9887 -7.0783 -0.1347
C -0.6431 -5.8564 -0.5504
C -0.5746 -4.6403 0.2703
C -0.8687 -4.6239 1.6374
C -0.7831 -3.4471 2.3676
C -0.4018 -2.2555 1.7581
C -0.1189 -2.2820 0.4042
O 0.3384 -1.1273 -0.2371
C -0.5075 -0.0767 -0.2922
O -1.6521 -0.1248 0.0721
C 0.1910 1.0974 -0.9335
C -0.0296 1.0245 -2.4401
O -1.4034 1.2367 -2.7012
C 1.6899 1.2729 -0.6085
C 1.4806 2.7917 -0.5563
N 2.2541 3.5346 0.3865
C 2.2972 4.9560 0.1536
O 1.0483 5.5678 -0.0989
C -0.0791 2.5443 -0.4205
S -0.6572 2.6703 1.2561
N -2.2403 2.3359 1.2766
O -0.5478 4.0440 1.6554
O 0.0271 1.6558 1.9982
C -0.1983 -3.4427 -0.3426
H -1.0051 -7.9077 -0.8253
H -1.2610 -7.2868 0.8901
H -0.3826 -5.7212 -1.5941
H -1.1629 -5.5357 2.1367
H -1.0121 -3.4532 3.4235
H -0.3302 -1.3294 2.3105
H 0.3015 0.0436 -2.7942
H 0.5865 1.7886 -2.9227
H -1.5576 1.1422 -3.6424
H 1.9205 0.8807 0.3784
H 2.4022 0.8877 -1.3356
H 1.6363 3.2461 -1.5346
H 2.0237 3.3043 1.3429
H 2.7988 5.4100 1.0099
H 2.8883 5.1458 -0.7416
H 0.4566 5.3296 0.6252
H -0.7310 3.1635 -1.0334
H -2.4452 1.4302 0.8633
H -2.7978 3.0984 0.9207
H 0.0389 -3.4138 -1.3974

## C=Cc1cccc(OC(=O)[C@]2(CO)C[C@@H](NCO)[C@H]2S(N)(=O)=O)c1, C15H20N2O6S

Rotational constants (GHz): 0.432, 0.134, 0.118

44
C=Cc1cccc(OC(=O)[C@]2(CO)C[C@@H](NCO)[C@H]2S(N)(=O)=O)c1 C15H20N2O6S
C 0.8905 -4.0863 -3.0260
C -0.4313 -4.2826 -3.0138
C -1.4049 -3.5659 -2.1804
C -2.7622 -3.8814 -2.2862
C -3.7176 -3.2273 -1.5160
C -3.3372 -2.2372 -0.6188
C -1.9896 -1.9352 -0.5260
O -1.5493 -0.9792 0.4045
C -1.4385 0.2984 -0.0514
O -1.9212 0.6786 -1.0792
C -0.5573 1.1335 0.8472
C -0.5257 0.6848 2.3067
O 0.0443 -0.5822 2.5649
C -0.8056 2.6621 0.7710
C 0.6930 2.9224 0.4969
N 1.4183 3.3207 1.6946
C 2.7120 3.9242 1.4441
O 2.6572 5.0883 0.6339
C 0.7963 1.4238 0.1201
S 2.2664 0.4544 0.3425
N 2.6293 0.3652 1.9189
O 3.3017 1.2051 -0.2981
O 1.9366 -0.8690 -0.0866
C -1.0219 -2.5698 -1.2766
H 1.3766 -3.3537 -2.3964
H 1.5224 -4.6670 -3.6809
H -0.8539 -5.0331 -3.6720
H -3.0700 -4.6504 -2.9820
H -4.7614 -3.4873 -1.6166
H -4.0568 -1.7098 -0.0106
H 0.0660 1.4040 2.8702
H -1.5535 0.7297 2.6827
H -0.3841 -1.2167 1.9819
H -1.4281 2.9203 -0.0806
H -1.2085 3.1090 1.6801
H 0.8922 3.5935 -0.3385
H 0.8521 3.9876 2.2049
H 3.3670 3.1835 0.9895
H 3.1156 4.2287 2.4075
H 2.9420 4.8619 -0.2522
H 0.6256 1.3341 -0.9546
H 1.9228 -0.1869 2.4027
H 2.7383 1.2873 2.3238
H 0.0125 -2.2802 -1.1451

## N#C[C@](N)(O)CCc1ccccc1, C10H12N2O

Rotational constants (GHz): 1.487, 0.542, 0.500

25
N#C[C@](N)(O)CCc1ccccc1 C10H12N2O
N 3.3880 0.3678 0.0658
C 2.5676 -0.2467 -0.4688
C 1.4487 -0.9990 -1.1039
N 2.0196 -1.9217 -2.0420
O 0.6171 -0.0820 -1.7957
C 0.6824 -1.7837 -0.0319
C 0.2989 -0.9981 1.2263
C -0.5919 0.1911 0.9756
C -0.0828 1.4895 1.0285
C -0.8982 2.5847 0.7503
C -2.2337 2.3937 0.4197
C -2.7535 1.1027 0.3716
C -1.9382 0.0129 0.6466
H 2.4733 -1.4079 -2.7868
H 1.2702 -2.4595 -2.4596
H 0.1733 0.4908 -1.1579
H -0.2115 -2.1707 -0.5266
H 1.3046 -2.6304 0.2554
H 1.2074 -0.6691 1.7319
H -0.2066 -1.6894 1.9021
H 0.9590 1.6418 1.2807
H -0.4864 3.5830 0.7926
H -2.8668 3.2420 0.2022
H -3.7928 0.9469 0.1191
H -2.3478 -0.9888 0.6047

## OCC[C@]1(/C=N/[C@H]2CCCCS2)CC[C@H]1F, C12H20FNOS

Rotational constants (GHz): 0.742, 0.286, 0.243

36
OCC[C@]1(/C=N/[C@H]2CCCCS2)CC[C@H]1F C12H20FNOS
O 2.0360 -1.9539 1.4283
C 0.9327 -2.8323 1.4104
C -0.3352 -2.2420 2.0323
C -1.2755 -1.5093 1.0861
C -0.7754 -0.2280 0.4932
N 0.4223 0.1711 0.6095
C 0.8652 1.3958 -0.0201
C 1.8397 1.0368 -1.1380
C 2.5315 2.2569 -1.7351
C 1.5560 3.2661 -2.3269
C 0.5715 3.7778 -1.2886
S -0.4880 2.4662 -0.6320
C -2.7387 -1.2807 1.5920
C -3.2738 -1.7119 0.2068
C -1.9186 -2.3680 -0.0352
F -1.3846 -2.2464 -1.3005
H 1.6864 -1.0925 1.1485
H 1.2337 -3.7080 1.9843
H 0.7174 -3.1710 0.3886
H -0.0466 -1.5893 2.8591
H -0.9167 -3.0614 2.4642
H -1.5145 0.3538 -0.0640
H 1.3941 1.9688 0.7462
H 2.5837 0.3517 -0.7262
H 1.2849 0.4951 -1.9075
H 3.2317 1.9280 -2.5035
H 3.1267 2.7464 -0.9580
H 1.0003 2.8073 -3.1472
H 2.1087 4.1139 -2.7376
H 1.0967 4.2564 -0.4593
H -0.1138 4.5088 -1.7146
H -2.9838 -0.2774 1.9308
H -2.9888 -1.9953 2.3731
H -3.4101 -0.8611 -0.4574
H -4.1539 -2.3471 0.1673
H -1.9016 -3.4253 0.2312

## OCC[C@]1(/C=N/[C@H]2CCCCS2)CC[C@@H]1F, C12H20FNOS

Rotational constants (GHz): 0.814, 0.261, 0.218

36
OCC[C@]1(/C=N/[C@H]2CCCCS2)CC[C@@H]1F C12H20FNOS
O -1.6998 0.1892 -2.6300
C -0.5550 -0.4304 -3.1789
C 0.7463 0.3280 -2.9054
C 1.5233 -0.0880 -1.6675
C 0.8613 0.1526 -0.3455
N -0.3237 0.5861 -0.2183
C -0.9078 0.8002 1.0874
C -2.1424 -0.0844 1.2243
C -2.9595 0.2347 2.4713
C -2.1712 0.0617 3.7632
C -0.9386 0.9497 3.7987
S 0.2446 0.5521 2.4884
C 3.0006 0.4157 -1.5650
C 3.4336 -1.0043 -1.1389
C 2.1011 -1.5394 -1.6658
F 2.2469 -2.0056 -2.9619
H -1.4471 0.4451 -1.7299
H -0.4611 -1.4646 -2.8260
H -0.7207 -0.4747 -4.2539
H 0.5221 1.3958 -2.8501
H 1.4154 0.1834 -3.7539
H 1.4811 -0.0618 0.5313
H -1.2170 1.8489 1.1192
H -2.7559 0.0556 0.3320
H -1.8148 -1.1265 1.2380
H -3.8433 -0.4033 2.4912
H -3.3192 1.2661 2.4062
H -1.8629 -0.9800 3.8732
H -2.8069 0.3076 4.6166
H -1.2165 2.0023 3.7144
H -0.3840 0.8252 4.7274
H 3.3802 0.6837 -2.5484
H 3.1919 1.2304 -0.8700
H 3.5135 -1.1162 -0.0592
H 4.3154 -1.4290 -1.6109
H 1.5701 -2.3056 -1.1034